Acidities, calculated (isolated molecules, 298.15 K, ±0.02 eV)

**C=CNC(C)=O**

{"ion_formed": "C=C[N-]C(C)=O", "atom": "N", "deprotonation_enthalpy_ev": 15.295}
{"ion_formed": "C=CNC([CH2-])=O", "atom": "C", "deprotonation_enthalpy_ev": 15.979}

**O=C(O)CC1CCC([N+](=O)[O-])C1=O**

{"ion_formed": "O=C(O)CC1CC[C-]([N+](=O)[O-])C1=O", "atom": "C", "deprotonation_enthalpy_ev": 13.831}
{"ion_formed": "O=C([O-])CC1CCC([N+](=O)[O-])C1=O", "atom": "O", "deprotonation_enthalpy_ev": 14.244}
{"ion_formed": "O=C(O)C[C-]1CCC([N+](=O)[O-])C1=O", "atom": "C", "deprotonation_enthalpy_ev": 14.263}
{"ion_formed": "O=C(O)[CH-]C1CCC([N+](=O)[O-])C1=O", "atom": "C", "deprotonation_enthalpy_ev": 15.245}

**CC(N)(C#N)C1CO1**

{"ion_formed": "CC([NH-])(C#N)C1CO1", "atom": "N", "deprotonation_enthalpy_ev": 16.200}

**CC(=O)CCC(N)(C#N)C(F)(F)F**

{"ion_formed": "CC(=O)[CH-]CC(N)(C#N)C(F)(F)F", "atom": "C", "deprotonation_enthalpy_ev": 15.031}
{"ion_formed": "[CH2-]C(=O)CCC(N)(C#N)C(F)(F)F", "atom": "C", "deprotonation_enthalpy_ev": 15.202}
{"ion_formed": "CC(=O)CCC([NH-])(C#N)C(F)(F)F", "atom": "N", "deprotonation_enthalpy_ev": 15.674}

**CC(C)C1CC(=O)N(C(F)(F)F)C1**

{"ion_formed": "CC(C)C1[CH-]C(=O)N(C(F)(F)F)C1", "atom": "C", "deprotonation_enthalpy_ev": 15.580}

**NCOC(=O)C(O)[N+](=O)[O-]**

{"ion_formed": "NCOC(=O)[C-](O)[N+](=O)[O-]", "atom": "C", "deprotonation_enthalpy_ev": 14.645}

**C#CC(Cc1ccco1)=NC**

{"ion_formed": "[C-]#CC(Cc1ccco1)=NC", "atom": "C", "deprotonation_enthalpy_ev": 15.677}

**CSCC(N)(C#N)C(C)=O**

{"ion_formed": "[CH2-]C(=O)C(N)(C#N)CSC", "atom": "C", "deprotonation_enthalpy_ev": 15.019}
{"ion_formed": "CSCC([NH-])(C#N)C(C)=O", "atom": "N", "deprotonation_enthalpy_ev": 15.799}

**C=CCC1(O)CC1(N)Cl**

{"ion_formed": "C=CCC1([O-])CC1(N)Cl", "atom": "O", "deprotonation_enthalpy_ev": 15.492}